Distorted molecules: calculated positions (Å), relaxed positions (Å), forces (kJ/mol/Å, ±0.9) and work on the way back, half of force times distance (kJ/mol); atoms in the order of the SMILES, hydrogens last

## COC(=O)CC(=O)/C=C/C(C)(C)C

atom x y z x0 y0 z0 Fx Fy Fz work
C1 -2.733 -1.836 -2.051 -2.717 -1.830 -2.056 212.4 90.2 116.6 1.7
O2 -2.323 -2.027 -0.682 -2.371 -1.984 -0.674 -93.9 83.0 -11.4 4.0
C3 -1.047 -2.280 -0.460 -1.097 -2.329 -0.455 61.0 -113.3 -111.1 1.0
O4 -0.259 -2.550 -1.367 -0.293 -2.518 -1.334 -75.5 69.1 163.6 5.1
C5 -0.820 -2.358 1.046 -0.819 -2.440 1.022 202.3 -267.6 -25.9 11.4
C6 -1.186 -1.169 1.839 -1.174 -1.169 1.785 260.7 74.9 -379.5 11.8
O7 -2.009 -1.190 2.653 -2.004 -1.199 2.671 -327.8 -14.6 368.5 2.6
C8 -0.521 0.056 1.410 -0.493 0.092 1.434 -408.1 253.8 470.6 4.5
C9 0.455 0.115 0.627 0.522 0.175 0.564 568.8 35.6 -458.5 34.6
C10 1.290 1.264 0.128 1.252 1.422 0.151 -202.4 552.3 52.7 48.1
C11 0.776 2.674 0.849 0.742 2.667 0.864 -12.6 -92.0 -37.3 0.3
C12 1.105 1.563 -1.382 1.068 1.580 -1.363 -450.8 325.0 291.6 13.9
C13 2.752 1.235 0.389 2.740 1.224 0.455 183.9 -189.5 265.2 8.7
H14 -2.609 -2.705 -2.555 -2.579 -2.768 -2.585 8.0 -287.9 -132.6 11.2
H15 -2.052 -1.185 -2.573 -2.093 -1.066 -2.514 -1.4 78.1 17.2 5.2
H16 -3.722 -1.550 -2.051 -3.759 -1.533 -2.063 -179.6 82.6 16.9 3.9
H17 -1.455 -3.169 1.485 -1.432 -3.235 1.442 68.3 33.7 -66.6 1.1
H18 0.311 -2.624 1.140 0.233 -2.686 1.147 -194.4 37.5 15.2 6.5
H19 -0.904 0.992 1.968 -0.875 0.961 1.953 59.0 -144.3 -99.2 3.8
H20 0.891 -0.720 0.093 0.875 -0.728 0.076 -47.8 -87.8 32.9 0.5
H21 -0.312 2.860 0.650 -0.312 2.843 0.652 89.9 -19.1 -2.6 0.2
H22 0.883 2.596 1.938 0.867 2.585 1.944 8.1 1.4 -19.4 -0.1
H23 1.360 3.565 0.509 1.302 3.538 0.526 -36.7 -86.7 8.4 2.3
H24 1.622 2.442 -1.697 1.637 2.440 -1.720 60.4 35.1 -4.5 0.5
H25 1.398 0.743 -1.800 1.417 0.694 -1.893 167.6 -447.7 -335.7 28.2
H26 -0.027 1.763 -1.614 0.019 1.735 -1.610 194.1 -53.0 33.2 5.3
H27 2.865 1.057 1.557 2.908 1.106 1.525 22.0 67.3 -212.6 5.5
H28 3.248 0.345 -0.045 3.127 0.339 -0.052 -32.3 16.8 1.9 1.9
H29 3.383 2.087 0.038 3.310 2.087 0.110 -103.3 -32.9 42.5 5.3

Sum of the work: 228.6 kJ/mol. Energy above the relaxed shape: 226.1 kJ/mol

## CC(=O)[C@@H]1C(=O)N[C@@H]1[C@H]1CO1

atom x y z x0 y0 z0 Fx Fy Fz work
C1 -0.037 0.262 -2.907 0.066 0.151 -2.748 363.2 -178.1 472.1 66.1
C2 -0.236 0.727 -1.279 -0.383 0.595 -1.386 -1131.3 -236.3 -851.7 144.3
O3 -1.561 0.686 -1.144 -1.535 0.857 -1.119 518.4 110.6 148.2 18.0
C4 0.753 0.616 -0.395 0.718 0.718 -0.360 439.4 482.4 503.3 25.7
C5 1.478 -0.640 -0.173 1.562 -0.548 -0.057 441.4 -295.1 527.4 35.6
O6 2.288 -1.446 -0.667 2.150 -1.361 -0.717 -311.6 227.3 -12.1 31.5
N7 1.347 -0.498 1.333 1.363 -0.385 1.282 -584.6 1504.4 -1881.9 128.3
C8 0.450 0.805 1.281 0.405 0.715 1.161 -286.4 -1842.1 -1045.9 152.1
C9 -0.935 0.289 1.451 -0.984 0.341 1.596 250.3 410.3 224.1 20.8
C10 -1.348 -0.976 1.624 -1.469 -1.030 1.535 -432.2 -870.6 -400.0 67.5
O11 -1.028 -0.489 2.804 -1.016 -0.470 2.779 120.9 139.4 148.2 0.2
H12 0.703 0.888 -3.300 0.736 0.902 -3.169 54.1 123.3 -129.6 -6.7
H13 -0.905 0.001 -3.462 -0.795 0.023 -3.396 -62.1 29.3 8.0 -2.8
H14 0.664 -0.676 -2.679 0.639 -0.772 -2.666 -162.2 123.5 -82.1 -4.4
H15 1.495 1.531 -0.539 1.379 1.534 -0.657 -86.6 -195.7 -27.8 6.4
H16 1.563 -0.990 1.909 1.523 -1.012 2.054 552.8 -1264.6 1520.6 113.1
H17 0.658 1.528 1.695 0.726 1.614 1.685 404.1 1247.7 713.3 63.8
H18 -1.499 1.126 1.482 -1.713 1.140 1.579 -283.6 181.7 -4.0 31.4
H19 -0.681 -1.841 1.047 -0.835 -1.809 1.131 -151.6 176.5 182.5 22.2
H20 -2.601 -1.337 1.535 -2.536 -1.201 1.475 347.6 126.1 -12.8 20.3

Sum of the work: 933.2 kJ/mol. Energy above the relaxed shape: 887.1 kJ/mol

## CC(=O)C(O)(O)CCl

atom x y z x0 y0 z0 Fx Fy Fz work
C1 -0.890 -0.751 1.220 -1.061 -0.820 1.295 -881.5 -127.1 731.2 107.2
C2 0.165 -0.866 0.439 0.120 -0.950 0.387 601.2 -317.0 -517.6 13.2
O3 0.750 -1.937 0.165 0.723 -1.985 0.208 -80.8 99.9 67.1 0.1
C4 0.672 0.325 -0.302 0.631 0.325 -0.320 -173.0 142.5 99.8 2.6
O5 1.040 1.231 0.804 1.067 1.222 0.687 475.2 -127.5 -155.6 16.1
O6 1.729 -0.006 -1.088 1.674 -0.013 -1.158 -7.1 7.3 -43.2 1.7
C7 -0.595 1.033 -1.024 -0.453 1.069 -1.077 639.8 137.2 -287.1 55.5
Cl8 -1.332 -0.046 -2.159 -1.327 -0.024 -2.171 -63.2 -29.0 0.8 -0.5
H9 -0.833 0.115 2.009 -0.943 0.049 1.941 -19.0 -139.7 -174.7 11.6
H10 -1.959 -0.685 0.616 -1.955 -0.672 0.689 272.8 8.1 128.7 5.3
H11 -1.071 -1.815 1.932 -1.171 -1.724 1.885 64.4 295.1 -209.7 15.1
H12 2.149 1.027 0.795 2.025 1.135 0.713 -441.3 106.1 23.9 32.1
H13 1.747 -0.992 -1.112 1.825 -0.962 -1.021 -4.0 57.5 30.6 2.1
H14 0.057 1.875 -1.722 0.014 1.848 -1.671 -217.5 -190.3 200.3 12.4
H15 -1.149 1.485 -0.281 -1.170 1.504 -0.388 -165.9 76.9 105.4 -3.2

Sum of the work: 271.4 kJ/mol. Energy above the relaxed shape: 287.6 kJ/mol

## C=CCC(=N)C(C)=O

atom x y z x0 y0 z0 Fx Fy Fz work
C1 0.312 -2.133 -2.377 0.331 -2.065 -2.266 -403.3 -6.4 -255.0 -18.2
C2 -0.495 -1.632 -1.439 -0.467 -1.591 -1.310 700.2 -176.7 320.3 26.8
C3 0.077 -1.232 0.105 0.006 -1.140 0.033 -1464.0 200.5 -654.6 84.8
C4 -0.170 0.260 -0.054 -0.069 0.361 0.201 385.6 -1228.2 1741.7 179.5
N5 -0.184 1.131 -0.723 -0.207 1.224 -0.727 -64.5 1370.4 -690.8 65.8
C6 0.221 0.783 1.612 0.061 0.881 1.615 -306.5 549.4 -515.2 50.7
C7 -0.021 2.462 1.761 0.042 2.367 1.816 1989.5 -852.9 1522.5 145.1
O8 0.202 0.116 2.532 0.184 0.092 2.527 73.9 -395.9 437.3 3.0
H9 -0.209 -2.447 -3.453 -0.060 -2.370 -3.226 187.4 87.7 275.7 48.6
H10 1.308 -2.206 -2.140 1.396 -2.168 -2.106 216.4 -60.2 -16.8 8.1
H11 -1.439 -1.491 -1.557 -1.530 -1.499 -1.506 -559.9 79.5 -65.3 23.5
H12 0.930 -1.403 0.296 1.041 -1.447 0.203 1105.9 -226.7 211.9 56.5
H13 -0.633 -1.653 0.880 -0.575 -1.597 0.834 90.2 56.0 -91.8 6.3
H14 -0.275 0.818 -1.577 -0.269 0.760 -1.635 -66.7 -103.1 -656.8 21.8
H15 0.248 2.577 2.971 0.113 2.582 2.878 -187.4 -8.0 -289.8 26.1
H16 0.856 2.769 1.442 0.870 2.823 1.277 343.8 234.8 -254.8 29.8
H17 -0.719 2.591 1.398 -0.868 2.789 1.394 -2040.5 479.7 -1018.8 201.5

Sum of the work: 959.7 kJ/mol. Energy above the relaxed shape: 914.2 kJ/mol